Calculated conformers (gas phase, atoms numbered as in the SMILES, hydrogens last, ±0.1 kcal/mol)

C(=C/[C@H]1CCC[C@@H]2CSC[C@H]21)/CCc1nn[nH]n1:

conformer,shape,relative energy (kcal/mol)
1,C1-C2-C3-C4 122°; C2-C1-C12-C13 127°; C1-C12-C13-C14 -69°; C12-C13-C14-N15 -77°; C2 on C3 axial; C8 on C7 equatorial; C10 on C11 equatorial,0.00
2,C1-C2-C3-C4 125°; C2-C1-C12-C13 -104°; C1-C12-C13-C14 68°; C12-C13-C14-N15 61°; C2 on C3 axial; C8 on C7 equatorial; C10 on C11 equatorial,0.56
3,C1-C2-C3-C4 135°; C2-C1-C12-C13 120°; C1-C12-C13-C14 179°; C12-C13-C14-N15 -79°; C2 on C3 axial; C8 on C7 equatorial; C10 on C11 equatorial,2.12
4,C1-C2-C3-C4 112°; C2-C1-C12-C13 -77°; C1-C12-C13-C14 -56°; C12-C13-C14-N15 136°; C2 on C3 axial; C8 on C7 equatorial; C10 on C11 equatorial,2.69
5,C1-C2-C3-C4 136°; C2-C1-C12-C13 -106°; C1-C12-C13-C14 -60°; C12-C13-C14-N15 115°; C2 on C3 axial; C8 on C7 equatorial; C10 on C11 equatorial,2.81

C(=C\[C@H]1CCC[C@H]2CSC[C@H]21)/CCc1nn[nH]n1:

conformer,shape,relative energy (kcal/mol)
1,C1-C2-C3-C4 -3°; C2-C1-C12-C13 114°; C1-C12-C13-C14 -63°; C12-C13-C14-N15 -58°; C2 on C3 equatorial; C8 on C7 equatorial; C10 on C11 axial,0.00
2,C1-C2-C3-C4 133°; C2-C1-C12-C13 -3°; C1-C12-C13-C14 -64°; C12-C13-C14-N15 137°; C2 on C3 equatorial; C8 on C7 equatorial; C10 on C11 axial,1.42
3,C1-C2-C3-C4 -3°; C2-C1-C12-C13 -114°; C1-C12-C13-C14 60°; C12-C13-C14-N15 -113°; C2 on C3 equatorial; C8 on C7 equatorial; C10 on C11 axial,2.08
4,C1-C2-C3-C4 -5°; C2-C1-C12-C13 113°; C1-C12-C13-C14 177°; C12-C13-C14-N15 -83°; C2 on C3 equatorial; C8 on C7 equatorial; C10 on C11 axial,2.42
5,C1-C2-C3-C4 -4°; C2-C1-C12-C13 -119°; C1-C12-C13-C14 179°; C12-C13-C14-N15 -82°; C2 on C3 equatorial; C8 on C7 equatorial; C10 on C11 axial,2.51

CN(C)CBc1cccs1:

conformer,shape,relative energy (kcal/mol)
1,C1-N2-C4-B5 -162°; N2-C4-B5-C6 20°; C4-B5-C6-C7 179°,0.00
2,C1-N2-C4-B5 167°; N2-C4-B5-C6 -17°; C4-B5-C6-C7 -2°,0.54
3,C1-N2-C4-B5 65°; N2-C4-B5-C6 -167°; C4-B5-C6-C7 -175°,1.50
4,C1-N2-C4-B5 -173°; N2-C4-B5-C6 -172°; C4-B5-C6-C7 3°,1.91

CCc1ccc(C2CC2)o1:

conformer,shape,relative energy (kcal/mol)
1,C1-C2-C3-C4 -118°; C5-C6-C7-C8 90°,0.00
2,C1-C2-C3-C4 -115°; C5-C6-C7-C8 -22°,0.02
3,C1-C2-C3-C4 -118°; C5-C6-C7-C8 39°,0.95
4,C1-C2-C3-C4 57°; C5-C6-C7-C8 -83°,2.69